**Effects of one substituent, calculated (gas phase, 298.15 K, ±0.02 eV)**

**Bond dissociation enthalpy**

substituent	molecule	product	bond dissociation enthalpy (eV)
4-fluorophenyl	O=Cc1ccc(-c2ccc(F)cc2)o1	O=Cc1c[c]c(-c2ccc(F)cc2)o1 + [H]	5.191
4-chlorophenyl	O=Cc1ccc(-c2ccc(Cl)cc2)o1	O=Cc1c[c]c(-c2ccc(Cl)cc2)o1 + [H]	5.193
4-(trifluoromethyl)phenyl	O=Cc1ccc(-c2ccc(C(F)(F)F)cc2)o1	O=Cc1c[c]c(-c2ccc(C(F)(F)F)cc2)o1 + [H]	5.194
vinyl	C=Cc1ccc(C=O)o1	C=Cc1[c]cc(C=O)o1 + [H]	5.210
cyclopropyl	O=Cc1ccc(C2CC2)o1	O=Cc1c[c]c(C2CC2)o1 + [H]	5.212
ethynyl	C#Cc1ccc(C=O)o1	C#Cc1[c]cc(C=O)o1 + [H]	5.235
carboxy	O=Cc1ccc(C(=O)O)o1	O=Cc1c[c]c(C(=O)O)o1 + [H]	5.251
acetoxy	CC(=O)Oc1ccc(C=O)o1	CC(=O)Oc1[c]cc(C=O)o1 + [H]	5.252
cyanomethyl	N#CCc1ccc(C=O)o1	N#CCc1[c]cc(C=O)o1 + [H]	5.255
carbamoyl	NC(=O)c1ccc(C=O)o1	NC(=O)c1[c]cc(C=O)o1 + [H]	5.279
hydroxy	O=Cc1ccc(O)o1	O=Cc1c[c]c(O)o1 + [H]	5.288
nitro	O=Cc1ccc([N+](=O)[O-])o1	O=Cc1c[c]c([N+](=O)[O-])o1 + [H]	5.303

substituent	molecule	product	bond dissociation enthalpy (eV)
2-thienyl	ClCCOCOCc1cccs1	[O]COCCCl + [CH2]c1cccs1	3.079
4-methoxyphenyl	COc1ccc(COCOCCCl)cc1	[CH2]c1ccc(OC)cc1 + [O]COCCCl	3.158
trimethylsilyl	C[Si](C)(C)COCOCCCl	[CH2][Si](C)(C)C + [O]COCCCl	3.469
acetamido	CC(=O)NCOCOCCCl	[CH2]NC(C)=O + [O]COCCCl	3.575
H	COCOCCCl	[CH3] + [O]COCCCl	3.626
trifluoromethyl	FC(F)(F)COCOCCCl	[CH2]C(F)(F)F + [O]COCCCl	3.699
bromo	ClCCOCOCBr	[O]COCCCl + [CH2]Br	3.755
phenoxy	ClCCOCOCOc1ccccc1	[O]COCCCl + [CH2]Oc1ccccc1	3.880

**Imine formation with methylamine with CN**

substituent	molecule	product	reaction enthalpy (eV)
fluoro	O=C(Cc1ccccc1)c1cccc(F)c1	CN=C(Cc1ccccc1)c1cccc(F)c1 + O	-0.038
chloro	O=C(Cc1ccccc1)c1cccc(Cl)c1	CN=C(Cc1ccccc1)c1cccc(Cl)c1 + O	-0.036
bromo	O=C(Cc1ccccc1)c1cccc(Br)c1	CN=C(Cc1ccccc1)c1cccc(Br)c1 + O	-0.035
dimethylamino	CN(C)c1cccc(C(=O)Cc2ccccc2)c1	CN=C(Cc1ccccc1)c1cccc(N(C)C)c1 + O	-0.028
mercapto	O=C(Cc1ccccc1)c1cccc(S)c1	CN=C(Cc1ccccc1)c1cccc(S)c1 + O	-0.028
isopropyl	CC(C)c1cccc(C(=O)Cc2ccccc2)c1	CN=C(Cc1ccccc1)c1cccc(C(C)C)c1 + O	-0.019
methylthio	CSc1cccc(C(=O)Cc2ccccc2)c1	CN=C(Cc1ccccc1)c1cccc(SC)c1 + O	-0.019
amino	Nc1cccc(C(=O)Cc2ccccc2)c1	CN=C(Cc1ccccc1)c1cccc(N)c1 + O	-0.008
ethyl	CCc1cccc(C(=O)Cc2ccccc2)c1	CCc1cccc(C(Cc2ccccc2)=NC)c1 + O	-0.004
methoxy	COc1cccc(C(=O)Cc2ccccc2)c1	CN=C(Cc1ccccc1)c1cccc(OC)c1 + O	0.005
hydroxy	O=C(Cc1ccccc1)c1cccc(O)c1	CN=C(Cc1ccccc1)c1cccc(O)c1 + O	0.013
cyclopropyl	O=C(Cc1ccccc1)c1cccc(C2CC2)c1	CN=C(Cc1ccccc1)c1cccc(C2CC2)c1 + O	0.020